**Geometry (computed, isolated molecules, Å, at the energy minimum)**

**CSC(=O)CCC(=O)CCl, C6H9ClO2S**

19
CSC(=O)CCC(=O)CCl
C -1.3934 -0.9755 -0.9014
O 0.1289 0.4078 1.0349
S 2.7336 0.4544 0.7154
H 1.9607 1.5449 2.7075
H 3.5031 0.6805 2.9244
H -3.2401 -1.6285 -0.0454
H -1.0920 1.1167 -1.2727
O -0.9137 -2.0821 -0.8151
H 1.2345 -0.8699 -1.4936
C 1.0398 0.3303 0.2413
H 1.3883 0.8554 -1.7986
C -2.7563 -0.6954 -0.3085
C 2.5083 0.6337 2.4902
C -0.6567 0.1649 -1.5708
H -0.8039 0.0634 -2.6472
H -2.6361 -0.0601 0.5661
H 1.9676 -0.2226 2.8807
C 0.8242 0.1084 -1.2399
Cl -3.7967 0.1735 -1.4673

Rotational constants (GHz): 2.368, 0.399, 0.388

**COC(=O)NS(=O)(=O)c1c(C#N)c(F)cc2n[nH]nc12, C9H6FN5O4S**

26
COC(=O)NS(=O)(=O)c1c(C#N)c(F)cc2n[nH]nc12
H 0.6362 0.5414 3.7926
S -1.0187 -1.7597 -0.5095
C -1.0463 0.9733 -0.8805
O -2.3328 -1.9123 -1.0293
C 1.3068 1.1055 -2.3188
H 1.0679 -1.1294 4.2082
H 0.9784 3.2669 -2.4465
F -1.2484 3.2980 -1.1070
C 0.8322 -0.1419 -1.8378
O 0.8959 -0.8622 1.5820
H 3.3966 -0.8705 -3.2833
C 0.2498 -0.4214 4.1144
N 2.6016 -0.4074 -2.8732
C -0.5326 2.2069 -1.3775
O -0.7160 -0.9057 3.1695
C 0.6223 2.3135 -2.0895
C -0.3689 -0.2137 -1.0989
N -3.2213 1.0800 0.5205
O -0.0148 -2.7374 -0.6822
H -0.2888 -0.3270 5.0490
C -2.2601 1.0274 -0.1226
N -1.2527 -1.4917 1.0995
H -2.2118 -1.3642 1.3883
C -0.2339 -1.0653 1.9377
N 2.4582 0.9001 -2.9843
N 1.7011 -1.1032 -2.2209

Rotational constants (GHz): 0.424, 0.285, 0.243